**Weakest bonds of unstable molecules, computed (isolated molecules, 298.15 K, from a machine-learned potential, ±0.5 kcal/mol)**

molecule: weakest bond; bond dissociation enthalpy (kcal/mol)
- CC(=O)NC=CCOO: O-O; 43.1
- CC=COOC: O-O; 12.0
- O=C(CO)CO[N+](=O)[O-]: N-O; 39.5
- OOc1ccc(Cc2ccccc2)cc1: O-O; 21.3
- C#CCOOC(C)=O: O-O; 36.3
- O=C(Cc1ccc(F)cc1)OO: O-O; 45.8
- O=C(Cc1ccco1)OO[N+](=O)[O-]: N-O; 28.5
- O=[N+]([O-])N1CCOC(O)C1: N-N; 47.3